**Geometry (computed, gas phase, Å, at the energy minimum)**

50
C18H28OP2S
H -4.008 1.385 2.795
C 0.426 0.805 0.116
C -1.948 -1.767 2.772
C -1.618 3.087 3.192
C 2.157 -1.932 -2.034
C 1.442 -1.228 -0.921
H -0.938 -2.143 2.932
H 3.945 -0.069 -1.561
O 2.761 -1.053 -2.960
H -1.097 4.380 4.847
H 1.113 2.724 -0.557
H 0.655 -1.119 -4.373
H -0.058 3.981 1.194
H -0.645 -2.324 -4.552
C 4.025 -0.595 -2.514
H 0.094 3.114 4.525
C 1.901 -5.017 -4.750
H 1.130 -1.861 -0.097
S 3.339 -4.831 -3.666
C -0.377 0.159 1.060
H 2.465 -2.895 -4.907
C -2.617 4.071 2.585
C 2.080 -3.642 -4.222
H -2.167 2.410 3.849
H -2.108 4.807 1.962
P -2.077 -0.019 3.312
H -3.836 0.090 1.595
H -2.622 -2.347 3.401
C -1.062 0.856 2.057
H 2.133 -5.195 -5.790
C 1.160 0.080 -0.926
H 2.914 -2.607 -1.613
C 0.512 2.196 0.173
H 1.100 -5.613 -4.334
H -0.624 -1.252 -3.150
C -0.595 3.818 4.060
C -0.154 2.903 1.164
P 0.959 -3.066 -2.902
H -0.010 4.521 3.466
H 4.401 0.087 -3.273
H -3.147 4.610 3.371
H -4.487 -0.260 3.213
C -3.762 0.334 2.655
H 1.517 0.673 -1.761
H -0.476 -0.915 0.997
H -2.231 -1.916 1.729
C 0.003 -1.811 -3.843
H -3.351 3.560 1.962
H 4.720 -1.431 -2.405
C -0.935 2.259 2.123

Structure: CO[C@@H](/C=C/c1ccc(C(C)C)c(P(C)C)c1)[P@@](C)[C@@H]1CS1

50
C18H28OP2S
H -0.111 -0.549 1.957
P 2.275 1.660 3.906
H -3.105 -2.312 -2.198
C 1.931 -0.166 1.901
C 0.478 -0.343 -0.125
H -2.820 -1.850 -3.887
H -3.574 1.065 -0.307
H 0.336 -2.567 4.630
H 1.503 0.811 6.076
H 2.811 0.061 1.309
C 2.319 1.440 5.725
H 3.083 -0.598 3.646
H -3.642 -0.713 -0.246
S 0.176 3.872 4.072
C -0.840 -0.202 -0.561
C -0.074 -1.457 -5.058
H 0.076 1.086 -6.072
H 1.953 -0.469 -3.168
C -0.429 -0.142 -4.364
C -3.351 -1.587 -2.974
H -0.332 -1.411 -6.117
C 0.525 2.125 3.696
H 0.035 1.971 -4.543
H -0.601 -2.299 -4.610
H -0.825 2.790 2.086
H 2.511 -0.592 -0.795
P -2.916 0.128 -2.459
H 0.996 -1.657 -4.983
C 0.313 1.027 -5.010
C 1.159 -0.383 -2.437
C 0.154 2.943 2.518
C 2.121 -0.131 3.389
H 1.190 -2.566 3.070
H 3.270 0.989 6.006
H -1.496 0.039 -4.506
C 0.746 -0.371 1.316
H 1.392 0.907 -4.914
H -4.887 0.207 -1.106
C -1.181 -0.134 -1.916
H -4.420 -1.629 -3.181
H -0.222 1.438 4.074
H 2.258 2.422 6.191
O 1.079 -0.763 4.103
H 2.112 -2.491 4.591
C -3.824 0.165 -0.867
H 0.940 3.203 1.823
C 1.481 -0.447 -1.092
C 1.193 -2.175 4.089
C -0.157 -0.215 -2.876
H -1.612 -0.135 0.194

Structure: CO[C@@H](/C=C/c1ccc(C(C)C)c(P(C)C)c1)[P@](C)[C@@H]1CS1

27
C10H13NO3
C 1.766 -0.641 0.503
C -0.446 0.182 -0.484
H 3.966 1.335 0.412
C 0.112 0.605 -1.691
H -0.158 1.751 -3.479
H 0.200 -3.053 1.607
O -0.275 -0.830 1.735
H -3.460 1.719 -0.756
H 0.375 -2.346 -1.099
H -2.189 0.241 0.757
H -0.222 1.238 1.979
C -0.607 1.427 -2.551
H 1.040 0.342 2.847
N 2.301 0.505 0.363
H 2.360 -1.515 0.756
C 0.270 -0.811 0.414
C -1.742 0.583 -0.166
H -0.649 0.247 3.394
H -1.128 -2.318 -0.158
H -2.447 2.484 -2.883
C -1.892 1.838 -2.217
O 0.525 -3.221 0.718
C -0.001 0.319 2.525
H 1.114 0.303 -1.957
C -0.040 -2.223 -0.100
O 3.686 0.429 0.557
C -2.459 1.412 -1.022

Structure: CO[C@@](/C=N/O)(CO)c1ccccc1